Geometry and vibrations, computed (gas phase, Å, at the energy minimum)

O=C(O)CCO/C=C\c1ccc([N+](=O)[O-])cc1, C11H11NO5

28
O=C(O)CCO/C=C\c1ccc([N+](=O)[O-])cc1
C -0.39 -1.06 -1.25
H -0.90 -2.75 -2.48
H 2.14 1.12 4.41
O -1.10 0.30 1.35
H -1.18 2.39 3.92
H -2.59 1.47 2.16
H -2.37 -1.31 1.61
C 0.41 0.09 -1.16
C 1.35 -0.39 -3.31
O 0.27 -0.16 4.18
C -0.29 -1.86 -2.40
N 2.27 -0.03 -4.39
C -0.70 1.78 3.14
C -1.65 -0.86 0.93
C 1.28 0.43 -2.19
H -0.26 2.47 2.42
C 0.39 0.98 3.80
H 0.67 -2.14 -4.31
H 1.90 1.31 -2.13
H -2.04 0.11 3.18
O 2.93 0.99 -4.26
C -1.72 0.89 2.49
C -1.33 -1.47 -0.22
H 0.35 0.72 -0.29
C 0.58 -1.53 -3.43
O 2.33 -0.78 -5.35
O 1.51 1.69 3.96
H -1.85 -2.41 -0.39

Vibrational wavenumbers, cm⁻¹: 2, 17, 36, 42, 58, 76, 96, 142, 176, 241, 249, 284, 307, 370, 390, 419, 420, 523, 529, 532, 556, 609, 634, 643, 672, 702, 742, 752, 784, 806, 826, 848, 871, 879, 922, 936, 986, 1000, 1012, 1034, 1063, 1093, 1128, 1134, 1161, 1182, 1205, 1229, 1245, 1287, 1304, 1331, 1339, 1350, 1384, 1412, 1435, 1440, 1462, 1469, 1511, 1535, 1576, 1644, 1646, 1704, 1823, 3044, 3067, 3099, 3127, 3163, 3187, 3193, 3229, 3235, 3248, 3767
Zero-point energy: 559.7 kJ/mol
Entropy at 298.15 K (vibrations below 60 cm^-1 counted as 60): 537.2 J/(mol K)
Rotational constants (GHz): 0.910, 0.183, 0.162

CC(=O)Oc1ccc2ccc(CN)cc2n1, C12H12N2O2

28
CC(=O)Oc1ccc2ccc(CN)cc2n1
C 0.53 -1.25 -5.35
H 1.48 -1.73 -5.12
H -2.36 -0.11 -2.68
O 0.02 -1.20 -3.06
C -1.21 0.49 0.47
H -0.88 1.41 3.72
C -2.12 0.46 -0.62
N 1.08 -0.01 4.90
H -0.20 -2.03 -5.53
H -2.54 1.43 1.89
C 1.01 -0.03 1.33
C -1.55 1.02 1.73
C 0.08 -0.05 0.26
H 1.93 1.57 3.88
H 0.63 -0.62 -6.22
C 1.67 0.53 3.68
H 1.73 0.08 5.67
H 1.99 -0.45 1.15
H 2.58 0.03 3.36
C -0.63 1.02 2.75
O -0.16 0.75 -4.19
H 0.90 -1.00 4.78
C 0.67 0.49 2.55
C -1.71 -0.08 -1.82
C -0.39 -0.58 -1.89
H -3.11 0.85 -0.51
N 0.47 -0.58 -0.93
C 0.09 -0.42 -4.18

Vibrational wavenumbers, cm⁻¹: 22, 42, 57, 78, 92, 104, 170, 188, 219, 280, 299, 323, 334, 375, 421, 479, 486, 503, 528, 591, 608, 640, 658, 678, 733, 779, 792, 800, 824, 844, 862, 915, 924, 967, 980, 990, 992, 1006, 1036, 1071, 1072, 1137, 1161, 1174, 1205, 1221, 1242, 1256, 1278, 1309, 1336, 1386, 1409, 1410, 1427, 1475, 1480, 1487, 1487, 1514, 1547, 1623, 1650, 1659, 1677, 1820, 3004, 3060, 3068, 3144, 3177, 3184, 3187, 3188, 3204, 3225, 3504, 3594
Zero-point energy: 584.2 kJ/mol
Entropy at 298.15 K (vibrations below 60 cm^-1 counted as 60): 504.8 J/(mol K)
Rotational constants (GHz): 1.563, 0.241, 0.218

O=C(O)[C@@H]1NCCC[C@H]1[N+](=O)[O-], C6H10N2O4

22
O=C(O)[C@@H]1NCCC[C@H]1[N+](=O)[O-]
O 2.81 -1.38 0.51
C 1.51 -1.40 0.87
O -0.87 -2.61 -0.61
H -0.86 -0.30 1.47
C -1.59 0.46 -0.43
C -0.98 1.86 -0.35
H 0.60 1.52 -1.78
H -1.51 2.53 -1.02
H -2.62 0.46 -0.08
H -1.07 2.25 0.66
N -1.36 -1.87 0.22
C -0.77 -0.51 0.41
H 0.95 2.79 -0.60
C 0.69 -0.49 -0.01
N 1.18 0.88 0.17
H 0.78 -0.84 -1.04
H -1.58 0.12 -1.47
H 2.18 0.89 -0.01
O -2.35 -2.13 0.90
O 1.09 -2.06 1.79
H 3.28 -1.97 1.12
C 0.50 1.81 -0.72

Vibrational wavenumbers, cm⁻¹: 38, 75, 101, 135, 151, 224, 274, 328, 346, 353, 390, 458, 528, 569, 580, 646, 702, 734, 766, 814, 872, 889, 905, 940, 981, 1007, 1050, 1094, 1137, 1142, 1163, 1176, 1212, 1264, 1282, 1290, 1320, 1326, 1370, 1378, 1385, 1402, 1417, 1444, 1488, 1497, 1505, 1513, 1614, 1833, 2954, 2996, 3039, 3053, 3100, 3105, 3111, 3136, 3542, 3771
Zero-point energy: 466.0 kJ/mol
Entropy at 298.15 K (vibrations below 60 cm^-1 counted as 60): 429.7 J/(mol K)
Rotational constants (GHz): 1.065, 1.025, 0.596

COC[C@@H](F)C[C@@H]1CO1, C6H11FO2

20
COC[C@@H](F)C[C@@H]1CO1
H -1.22 1.28 1.79
H 2.05 -1.30 0.91
C -1.12 2.50 -0.60
H -1.66 1.81 -1.26
H -1.36 0.19 0.39
H -1.84 2.99 0.07
C 0.62 -2.12 -1.68
H 1.45 -1.65 -2.20
O -0.46 -1.24 -1.35
C 1.22 -0.77 0.43
C 0.48 0.01 1.49
H 1.16 0.66 2.03
H -0.15 -2.49 0.33
F -0.05 -0.89 2.42
C 0.36 -1.76 -0.29
H -0.63 3.26 -1.20
H 0.32 -3.09 -2.05
C -0.68 0.83 0.95
H 1.64 -0.06 -0.29
O -0.12 1.82 0.12

Vibrational wavenumbers, cm⁻¹: 36, 71, 89, 154, 170, 194, 236, 322, 340, 408, 443, 466, 643, 780, 840, 897, 919, 964, 1006, 1023, 1080, 1117, 1129, 1161, 1164, 1182, 1185, 1203, 1240, 1243, 1274, 1293, 1348, 1357, 1399, 1448, 1453, 1473, 1485, 1502, 1514, 1530, 1537, 3000, 3007, 3050, 3054, 3064, 3082, 3110, 3112, 3144, 3150, 3207
Zero-point energy: 444.4 kJ/mol
Entropy at 298.15 K (vibrations below 60 cm^-1 counted as 60): 411.8 J/(mol K)
Rotational constants (GHz): 1.871, 1.279, 0.871